Computed reaction enthalpies from bond strengths (isolated molecules, 298.15 K, bond dissociation enthalpies in kJ/mol, from a machine-learned potential, ±2 kJ/mol):

C#CCC(F)CN + Cl → C#CCC(F)CCl + N: ΔH -3.5 kJ/mol
  broken: C-N in C#CCC(F)CN 366.0, Cl-H in Cl 431.1
  formed: C-Cl in C#CCC(F)CCl 352.0, N-H in N 448.6

C#CCCC(CN)c1ccc(C#N)cc1 + CCl → C + C#CC(Cl)CC(CN)c1ccc(C#N)cc1: ΔH -7.7 kJ/mol
  broken: H-C in C#CCCC(CN)c1ccc(C#N)cc1 375.2, C-Cl in CCl 349.7
  formed: H-C in C 438.0, C-Cl in C#CC(Cl)CC(CN)c1ccc(C#N)cc1 294.6